Reaction thermochemistry, computed (gas phase, 298.15 K, ±3 kJ/mol)

| reaction | type | heat of reaction (kJ/mol) |
| --- | --- | --- |
| CCOC(=O)C(N)C(N)=O + water, O ⇌ ethanol, CCO + NC(=O)C(N)C(=O)O | hydrolysis of the C(=O)-O bond | 4.6 |
| CCOC(=O)C(N)C(N)=O + methane, C ⇌ CCOC(=O)C(C)N + formamide, NC=O | exchange of groups with methane | 34.7 |
| CCOC(=O)C(N)C(N)=O + chlorine, ClCl ⇌ NC(=O)C(N)C(=O)OCCCl + hydrogen chloride, Cl | chlorination of a saturated carbon | -114.9 |
| CCOC(=O)C(N)C(N)=O + water, O ⇌ CCOC(=O)C(N)C(=O)O + ammonia, N | hydrolysis of the C(=O)-N bond | 13.5 |
| O=C(NC(C(=O)O)[N+](=O)[O-])c1ccccc1 + methanol, CO ⇌ COC(=O)C(NC(=O)c1ccccc1)[N+](=O)[O-] + water, O | esterification with methanol | -24.1 |
| O=C(NC(C(=O)O)[N+](=O)[O-])c1ccccc1 + nitric acid, O[N+](=O)[O-] ⇌ O=C(NC(C(=O)O)[N+](=O)[O-])c1ccc([N+](=O)[O-])cc1 + water, O | nitration of the aromatic ring with nitric acid | -118.4 |
| O=C(NC(C(=O)O)[N+](=O)[O-])c1ccccc1 + methylamine, CN ⇌ CNC(=O)C(NC(=O)c1ccccc1)[N+](=O)[O-] + water, O | condensation of the acid with methylamine | -55.0 |
| O=C(NC(C(=O)O)[N+](=O)[O-])c1ccccc1 + chlorine, ClCl ⇌ O=C(NC(C(=O)O)[N+](=O)[O-])c1cccc(Cl)c1 + hydrogen chloride, Cl | chlorination of the aromatic ring | -117.3 |
| CN(C)CC=CCC(F)(F)F + hydrogen chloride, Cl ⇌ CN(C)CC(Cl)CCC(F)(F)F | addition of hydrogen chloride to the C=C bond | -64.1 |
| CN(C)CC=CCC(F)(F)F + 1,3-butadiene, C=CC=C ⇌ CN(C)CC1CC=CCC1CC(F)(F)F | Diels-Alder reaction with 1,3-butadiene | -158.0 |
| CN(C)CC=CCC(F)(F)F + hydrogen bromide, Br ⇌ CN(C)CC(Br)CCC(F)(F)F | addition of hydrogen bromide to the C=C bond | -72.5 |
| CN(C)CC=CCC(F)(F)F + hydrogen, [H][H] ⇌ CN(C)CCCCC(F)(F)F | hydrogenation of the C=C bond | -119.3 |
| OCc1ccc2ccc(Cl)nc2c1 + chlorine, ClCl ⇌ OCc1ccc2c(Cl)cc(Cl)nc2c1 + hydrogen chloride, Cl | chlorination of the aromatic ring | -119.9 |
| OCc1ccc2ccc(Cl)nc2c1 + methane, C ⇌ methanol, CO + Cc1ccc2ccc(Cl)nc2c1 | exchange of groups with methane | 18.6 |
| OCc1ccc2ccc(Cl)nc2c1 + chlorine, ClCl ⇌ OC(Cl)c1ccc2ccc(Cl)nc2c1 + hydrogen chloride, Cl | chlorination of a saturated carbon | -136.4 |
| OCc1ccc2ccc(Cl)nc2c1 + nitric acid, O[N+](=O)[O-] ⇌ O=[N+]([O-])c1cc2ccc(Cl)nc2cc1CO + water, O | nitration of the aromatic ring with nitric acid | -116.4 |